Isomers (calculated, gas phase, 298.15 K)

C11H22N2O2S (±1.1 kJ/mol)

{"isomer": "CN[C@H](C)N(C)[C@H]1CCCS[C@@H]1C(=O)OC", "delta_h_relative_to_the_lowest_isomer_listed_kj_per_mol": 3}
{"isomer": "CN[C@H](C)N(C)[C@H]1CCCS[C@H]1C(=O)OC", "delta_h_relative_to_the_lowest_isomer_listed_kj_per_mol": 0}
{"isomer": "CN[C@H](C)N(C)[C@@H]1CCCS[C@H]1C(=O)OC", "delta_h_relative_to_the_lowest_isomer_listed_kj_per_mol": 20}
{"isomer": "CN[C@H](C)N(C)[C@@H]1CCCS[C@@H]1C(=O)OC", "delta_h_relative_to_the_lowest_isomer_listed_kj_per_mol": 2}

C9H11NO (±0.9 kJ/mol)

{"isomer": "C=C(C)[C@H]1N[C@@H]1c1ccco1", "delta_h_relative_to_the_lowest_isomer_listed_kj_per_mol": 0}
{"isomer": "C=C(C)[C@H]1N[C@H]1c1ccco1", "delta_h_relative_to_the_lowest_isomer_listed_kj_per_mol": 4}

C12H22O (±1 kJ/mol)

{"isomer": "COC[C@@H]1CC[C@@H](C2CCC2)CC1", "delta_h_relative_to_the_lowest_isomer_listed_kj_per_mol": 0}
{"isomer": "COC[C@@H]1CC[C@H](C2CCC2)CC1", "delta_h_relative_to_the_lowest_isomer_listed_kj_per_mol": 13}

C10H15N5O2 (±3 kJ/mol)

{"isomer": "CC(C)N(C(=O)[C@H](N)C(N)=O)c1cncnc1", "delta_h_relative_to_the_lowest_isomer_listed_kj_per_mol": 0}
{"isomer": "C#C[C@](C)(OC)N(C)c1c(/C=N\\O)n[nH]c1N", "delta_h_relative_to_the_lowest_isomer_listed_kj_per_mol": 516}
{"isomer": "C=Cc1cc(NC(=O)CCCN)nc(NO)n1", "delta_h_relative_to_the_lowest_isomer_listed_kj_per_mol": 178}

C5H7NO3 (±0.8 kJ/mol)

{"isomer": "COCC(=O)/N=C\\C=O", "delta_h_relative_to_the_lowest_isomer_listed_kj_per_mol": 5}
{"isomer": "COCC(=O)/N=C/C=O", "delta_h_relative_to_the_lowest_isomer_listed_kj_per_mol": 0}

C8H12O2 (±0.8 kJ/mol)

{"isomer": "C=C(C)[C@H]1C[C@H]1CC(=O)O", "delta_h_relative_to_the_lowest_isomer_listed_kj_per_mol": 1}
{"isomer": "C=C(C)[C@H]1C[C@@H]1CC(=O)O", "delta_h_relative_to_the_lowest_isomer_listed_kj_per_mol": 0}

C13H22BrNO2 (±1.1 kJ/mol)

{"isomer": "COC(=O)[C@H]1C[C@@]2(Br)CCCCC[C@@H]2CCN1", "delta_h_relative_to_the_lowest_isomer_listed_kj_per_mol": 0}
{"isomer": "COC(=O)[C@H]1C[C@]2(Br)CCCCC[C@@H]2CCN1", "delta_h_relative_to_the_lowest_isomer_listed_kj_per_mol": 10}
{"isomer": "COC(=O)[C@H]1C[C@@]2(Br)CCCCC[C@H]2CCN1", "delta_h_relative_to_the_lowest_isomer_listed_kj_per_mol": 5}
{"isomer": "COC(=O)[C@H]1C[C@]2(Br)CCCCC[C@H]2CCN1", "delta_h_relative_to_the_lowest_isomer_listed_kj_per_mol": 4}

C13H20N4O3S3 (±1.4 kJ/mol)

{"isomer": "NS(=O)(=O)c1cnnc(SCO[C@H]2CC[C@@H]3CCSC[C@H]3C2)n1", "delta_h_relative_to_the_lowest_isomer_listed_kj_per_mol": 0}
{"isomer": "NS(=O)(=O)c1cnnc(SCO[C@H]2CC[C@H]3CCSC[C@H]3C2)n1", "delta_h_relative_to_the_lowest_isomer_listed_kj_per_mol": 5}
{"isomer": "NS(=O)(=O)c1cnnc(SCO[C@H]2CC[C@@H]3CCSC[C@@H]3C2)n1", "delta_h_relative_to_the_lowest_isomer_listed_kj_per_mol": 7}
{"isomer": "NS(=O)(=O)c1cnnc(SCO[C@H]2CC[C@H]3CCSC[C@@H]3C2)n1", "delta_h_relative_to_the_lowest_isomer_listed_kj_per_mol": 12}